**Computed conformers (isolated molecules, atoms numbered as in the SMILES, hydrogens last, from a machine-learned potential, ±0.4 kJ/mol)**

**CCCC(=O)/C=C(\O)CC(C)=O**

conformer: shape | energy above the lowest (kJ/mol)
- 1: C1-C2-C3-C4 -70°; C2-C3-C4-O5 -16°; C3-C4-C6-C7 179°; C6-C7-O8-H21 0°; C6-C7-C9-C10 -96°; hydrogen bond O8-H···O5 1.63 Å | 0.0
- 2: C1-C2-C3-C4 -70°; C2-C3-C4-O5 -19°; C3-C4-C6-C7 178°; C6-C7-O8-H21 0°; C6-C7-C9-C10 -100°; hydrogen bond O8-H···O5 1.63 Å | 0.0
- 3: C1-C2-C3-C4 69°; C2-C3-C4-O5 22°; C3-C4-C6-C7 -177°; C6-C7-O8-H21 0°; C6-C7-C9-C10 -96°; hydrogen bond O8-H···O5 1.63 Å | 0.1
- 4: C1-C2-C3-C4 -179°; C2-C3-C4-O5 2°; C3-C4-C6-C7 -179°; C6-C7-O8-H21 0°; C6-C7-C9-C10 -96°; hydrogen bond O8-H···O5 1.64 Å | 0.1
- 5: C1-C2-C3-C4 -69°; C2-C3-C4-O5 -16°; C3-C4-C6-C7 179°; C6-C7-O8-H21 0°; C6-C7-C9-C10 119°; hydrogen bond O8-H···O5 1.65 Å | 1.3

**CC(C)[C@H](O)c1nc([C@@H](N)N(C)C)cc([N+](=O)[O-])n1**

- 1: C1-C2-C4-O5 64°; C2-C4-O5-H28 -112°; C2-C4-C6-N7 -65°; N7-C8-C9-N10 -2°; C8-C9-N10-H30 -115°; hydrogen bond O5-H···N19 2.02 Å; hydrogen bond N10-H···N7 2.17 Å | 0.0
- 2: C1-C2-C4-O5 64°; C2-C4-O5-H28 -118°; C2-C4-C6-N7 117°; N7-C8-C9-N10 154°; C8-C9-N10-H30 177°; hydrogen bond O5-H···N7 2.00 Å | 0.0
- 3: C1-C2-C4-O5 -60°; C2-C4-O5-H28 -114°; C2-C4-C6-N7 -64°; N7-C8-C9-N10 -41°; C8-C9-N10-H30 167°; hydrogen bond O5-H···N19 2.02 Å | 0.3
- 4: C1-C2-C4-O5 -59°; C2-C4-O5-H28 -113°; C2-C4-C6-N7 -65°; N7-C8-C9-N10 154°; C8-C9-N10-H30 -65°; hydrogen bond O5-H···N19 2.01 Å | 1.1
- 5: C1-C2-C4-O5 63°; C2-C4-O5-H28 -117°; C2-C4-C6-N7 -63°; N7-C8-C9-N10 -28°; C8-C9-N10-H30 173°; hydrogen bond O5-H···N19 2.02 Å | 2.2